Computed electron affinities of radicals (isolated molecules, 298.15 K, ±0.5 kcal/mol):

radical,anion,electron affinity (kcal/mol)
[NH]C1CCC(=O)N1,[NH-]C1CCC(=O)N1,38.2
NC1C[CH]C(=O)N1,NC1C[CH-]C(=O)N1,35.4
NC1CCC(=O)[N]1,NC1CCC(=O)[N-]1,64.5
[CH2]C(=O)Nc1ccncc1N(C)C1NCNC2CCSC21,[CH2-]C(=O)Nc1ccncc1N(C)C1NCNC2CCSC21,48.3
CC(=O)[N]c1ccncc1N(C)C1NCNC2CCSC21,CC(=O)[N-]c1ccncc1N(C)C1NCNC2CCSC21,69.7
CC(=O)Nc1ccncc1N(C)C1NC[N]C2CCSC21,CC(=O)Nc1ccncc1N(C)C1NC[N-]C2CCSC21,45.5
[C]#CC1CCCCC1C1CC1,[C-]#CC1CCCCC1C1CC1,69.1